# Computed geometry (isolated molecules, Å, at the energy minimum)

20
C8H9NOS
H 2.392 -0.666 -2.786
C -0.312 0.638 1.706
H -1.336 1.834 0.311
C -0.817 -1.012 -2.517
C -0.088 0.495 -0.799
C 1.397 -0.520 -2.386
H 2.039 0.832 -0.847
H 0.106 -1.304 1.004
C -0.353 1.365 0.394
H -1.606 -1.555 -3.022
H -0.511 0.955 3.546
O -0.553 1.481 2.733
S -0.167 -1.407 3.461
H -2.138 -0.098 -1.092
C -1.116 -0.194 -1.435
C -0.072 -0.673 1.859
H 1.146 -1.480 3.721
H 0.375 2.176 0.444
C 1.198 0.321 -1.298
N 0.416 -1.187 -2.998
SMILES: O/C(=C\S)Cc1ccncc1

20
C9H9FS
C 0.588 -0.433 -0.702
C -1.773 -0.813 -0.451
H 0.949 2.865 1.822
C -0.552 -0.425 0.108
C 0.189 0.902 2.128
H -1.201 -0.634 2.164
C -0.527 -0.064 1.536
H -2.676 -0.838 0.143
C -0.715 -1.153 -2.606
C 0.502 -0.790 -2.042
H -0.807 -1.436 -3.643
S 2.862 1.526 1.902
C -1.830 -1.158 -1.787
H 0.089 1.022 3.200
H 1.006 1.852 0.381
H 2.841 0.216 1.633
F -3.014 -1.515 -2.309
C 1.122 1.852 1.460
H 1.552 -0.182 -0.283
H 1.393 -0.793 -2.653
SMILES: Fc1cccc(/C=C\CS)c1

21
C8H9BrO3
C 2.080 2.744 0.583
C -0.421 0.211 0.385
O -1.573 -1.733 -1.725
C 0.116 2.602 -0.451
C 1.248 3.446 -0.222
C -1.377 -2.505 -0.821
H 0.321 -3.196 0.206
O -2.072 -3.651 -0.685
Br -1.247 0.174 2.187
H 1.224 -1.049 0.911
H 1.417 4.437 -0.604
H -0.872 -2.438 1.228
H -0.758 2.814 -1.041
C 0.416 -1.043 0.180
H 0.868 -0.955 -0.810
C 0.354 1.453 0.234
O 1.556 1.523 0.870
C -0.358 -2.345 0.271
H 3.038 2.956 1.020
H -2.695 -3.681 -1.422
H -1.267 0.236 -0.293
SMILES: O=C(O)CC[C@@H](Br)c1ccco1

23
C7H12F2O2
C 1.055 1.992 0.376
H -0.155 3.663 -0.458
C 0.835 -1.383 0.169
H 1.092 -1.194 1.212
H 1.920 2.254 -0.212
O -2.349 0.514 -0.041
H 1.477 -0.773 -0.465
H -0.863 0.465 1.405
H -1.741 -0.924 -1.650
H 0.864 -3.137 -1.131
O -0.842 -1.225 -1.483
H -2.554 1.452 -0.067
C -0.973 0.381 0.316
C -0.616 -1.041 -0.095
C -0.139 1.437 -0.344
F 0.436 -3.625 0.748
C -0.183 2.831 0.227
F 2.446 -3.082 0.079
C 1.123 -2.829 -0.121
H -1.260 -1.716 0.478
H 1.274 1.600 1.359
H -0.780 2.990 1.115
H -0.067 1.351 -1.419
SMILES: O[C@H](C1CC1)[C@@H](O)CC(F)F

27
C9H14F3N
F 0.911 2.516 -1.658
C -0.590 -0.624 -1.752
C 0.203 -2.299 -0.115
H -0.252 -0.228 -2.706
H 1.285 -2.433 -0.066
H -0.252 -3.160 0.371
H 0.310 -1.319 2.641
C -0.258 -2.124 -1.582
C 0.532 -0.610 1.842
H -0.027 2.766 1.370
F -0.706 3.525 -0.660
H 0.638 1.153 3.106
H 1.173 0.065 -0.725
F -1.122 2.039 -2.158
H -1.132 -2.736 -1.799
N -0.383 1.356 -0.129
H 1.615 -0.633 1.678
C 0.096 0.799 2.228
H 0.523 -2.432 -2.274
C 0.086 0.028 -0.550
H -1.257 -0.974 0.738
C -0.326 2.335 -1.131
C 0.332 1.780 1.091
C -0.176 -0.986 0.558
H -1.664 -0.452 -1.682
H 1.409 1.853 0.889
H -0.967 0.797 2.476
SMILES: FC(F)(F)N1CCC[C@@H]2CCC[C@H]21

20
C6H9F3O2
F 1.778 -2.967 0.842
H -0.430 3.169 0.845
H -2.330 -0.016 0.430
H 0.984 -0.500 1.441
F 0.035 -3.008 -0.424
C -0.203 1.319 -0.120
C 0.576 -2.403 0.654
O -1.564 -0.502 0.753
H -1.227 1.722 1.680
H 0.092 1.668 -2.209
C -0.648 2.111 0.855
C 0.617 1.824 -1.269
F -0.175 -2.729 1.700
H 0.828 2.883 -1.147
H 1.566 -0.758 -0.208
C -0.494 -0.173 -0.089
H 1.565 1.291 -1.345
C 0.729 -0.913 0.467
H -0.926 -1.484 -1.437
O -0.775 -0.534 -1.418
SMILES: C=C(C)C(O)(O)CC(F)(F)F